## Reaction thermochemistry, calculated (isolated molecules, 298.15 K, ±2 kJ/mol)

reaction: type, heat of reaction (kJ/mol), Gibbs energy of reaction (kJ/mol)
C=CC1CNSC1C + [H][H] → CCC1CNSC1C: hydrogenation of the C=C bond, -123.0, -89.4